Relaxed molecules, calculated positions (Å). Atoms in no particular order

Positions:
H1 0.006 0.633 2.671
Si2 0.359 1.608 -1.374
H3 1.676 1.453 -0.731
C4 -0.247 -1.113 -0.223
H5 0.350 -2.619 1.689
O6 -0.145 0.507 1.731
B7 -0.016 -0.779 1.331
C8 -0.658 -0.021 -1.214
O9 0.295 -1.786 2.169
H10 0.510 1.860 -2.815
O11 -1.656 -0.175 -1.890
H12 -0.408 2.684 -0.728
O13 -0.069 -2.254 -0.619

Bonds of each atom but hydrogen, with their lengths:
Si2: H3 1.474, C8 1.927, H10 1.471, H12 1.471
C4: B7 1.606, C8 1.531, O13 1.221
O6: H1 0.960, B7 1.353
B7: C4 1.606, O6 1.353, O9 1.346
C8: Si2 1.927, C4 1.531, O11 1.215
O9: H5 0.963, B7 1.346
O11: C8 1.215
O13: C4 1.221

Double bonds: C4=O13, C8=O11

SMILES: O=C([SiH3])C(=O)B(O)O

Atoms in the order of the SMILES: O11, C8, Si2, C4, O13, B7, O9, O6

Positions:
C1 0.115 1.083 -1.865
H2 -0.072 -1.350 1.967
H3 2.483 1.125 0.039
C4 -0.790 -1.606 1.194
Br5 -2.475 -1.883 2.140
H6 0.970 1.543 0.866
H7 -0.353 1.892 -1.303
C8 -0.922 -0.528 0.144
H9 1.880 0.088 1.324
H10 -1.249 0.411 0.599
P11 0.674 -0.276 -0.764
H12 -1.672 -0.822 -0.591
H13 -0.599 0.693 -2.589
H14 -0.533 -2.568 0.763
H15 0.968 1.479 -2.415
C16 1.577 0.719 0.489

Bonds of each atom but hydrogen, with their lengths:
C1: H7 1.091, P11 1.836, H13 1.089, H15 1.089
C4: H2 1.086, Br5 1.952, C8 1.511, H14 1.085
Br5: C4 1.952
C8: C4 1.511, H10 1.093, P11 1.853, H12 1.090
P11: C1 1.836, C8 1.853, C16 1.837
C16: H3 1.090, H6 1.091, H9 1.090, P11 1.837

SMILES: CP(C)CCBr

Atoms in the order of the SMILES: C16, P11, C1, C8, C4, Br5

Positions:
C1 -0.853 0.902 -1.322
C2 -1.117 -0.598 0.673
H3 -1.968 -0.011 1.020
H4 1.581 0.252 -2.253
H5 -1.482 -1.360 -0.015
H6 0.352 1.186 1.551
F7 -0.028 -0.337 2.774
H8 0.414 -1.853 1.530
O9 0.942 -0.468 -0.412
O10 0.182 1.464 0.646
H11 2.184 1.143 -0.828
C12 -0.172 0.322 -0.091
F13 -1.122 -0.099 -2.234
H14 -1.792 1.369 -1.031
H15 -0.213 1.644 -1.793
H16 2.796 -0.483 -1.193
C17 1.922 0.162 -1.221
H18 -1.165 -1.942 2.358
C19 -0.463 -1.292 1.840

Bonds of each atom but hydrogen, with their lengths:
C1: C12 1.522, F13 1.381, H14 1.088, H15 1.087
C2: H3 1.090, H5 1.090, C12 1.524, C19 1.507
F7: C19 1.405
O9: C12 1.403, C17 1.418
O10: H6 0.962, C12 1.405
C12: C1 1.522, C2 1.524, O9 1.403, O10 1.405
F13: C1 1.381
C17: H4 1.091, O9 1.418, H11 1.089, H16 1.087
C19: C2 1.507, F7 1.405, H8 1.086, H18 1.088

SMILES: CO[C@@](O)(CF)CCF

Atoms in the order of the SMILES: C17, O9, C12, O10, C1, F13, C2, C19, F7